**Computed geometry of O=C(c1cc2c(cn1)CCC2)[C@H]1C[C@H]2CC[C@H]21, C15H17NO (gas phase, Å, at the energy minimum)**

Rotational constants (GHz): 1.302, 0.248, 0.237

34
O=C(c1cc2c(cn1)CCC2)[C@H]1C[C@H]2CC[C@H]21
O -1.2170 -1.8297 -1.3303
C -0.8609 -0.6683 -1.2773
C 0.4089 -0.3044 -0.5613
C 1.1603 -1.3122 0.0459
C 2.3077 -0.9327 0.7176
C 2.6603 0.4156 0.7534
C 1.8506 1.3420 0.1141
N 0.7356 0.9925 -0.5346
C 3.9417 0.6059 1.5202
C 4.0439 -0.7039 2.3245
C 3.3240 -1.7567 1.4619
C -1.6601 0.4609 -1.8564
C -3.0027 0.0921 -2.5250
C -3.7612 0.8368 -1.4123
C -3.9998 -0.0175 -0.1417
C -2.7570 0.6225 0.5297
C -2.4081 1.3288 -0.7928
H 0.8199 -2.3358 -0.0201
H 2.0884 2.3988 0.1221
H 3.9398 1.4945 2.1490
H 4.7784 0.6987 0.8230
H 3.5042 -0.5859 3.2648
H 5.0702 -0.9774 2.5587
H 4.0141 -2.2143 0.7484
H 2.8773 -2.5593 2.0457
H -1.0008 1.0744 -2.4666
H -3.1093 0.5530 -3.5049
H -3.2048 -0.9748 -2.6016
H -4.5582 1.5162 -1.7026
H -4.9387 0.1730 0.3734
H -3.9095 -1.0873 -0.3251
H -2.0133 -0.0544 0.9510
H -3.0348 1.3433 1.2971
H -2.0892 2.3654 -0.7484